Tautomeric equilibria, computed (gas phase, 298.15 K, machine-learned potential, ±0.7 kcal/mol):

| tautomer A | tautomer B | ΔH (A to B) (kcal/mol) | ΔG (A to B) (kcal/mol) |
| --- | --- | --- | --- |
| COC(=O)CC(=O)c1cccc(CN)c1 | COC(=O)C=C(O)c1cccc(CN)c1 | -2.2 | -1.4 |
| COC(=O)CC(=O)c1cccc(CO)c1 | COC(=O)C=C(O)c1cccc(CO)c1 | -2.3 | -1.6 |
| COC(=O)CC(=O)c1cccc(F)c1 | COC(O)=CC(=O)c1cccc(F)c1 | 7.0 | 8.2 |
| COC(=O)CC(=O)c1cccc(F)c1 | COC(=O)C=C(O)c1cccc(F)c1 | -2.3 | -1.6 |
| COC(=O)CC(=O)c1cccc(N(C)C)c1 | COC(=O)C=C(O)c1cccc(N(C)C)c1 | -1.8 | -1.1 |
| COC(=O)CC(=O)c1cccc(N)c1 | COC(=O)C=C(O)c1cccc(N)c1 | -2.0 | -1.2 |
| COC(=O)CC(=O)c1cccc(NC(C)=O)c1 | COC(=O)C=C(O)c1cccc(N=C(C)O)c1 | 8.2 | 9.2 |
| COC(=O)CC(=O)c1cccc(NC(C)=O)c1 | COC(=O)CC(=O)c1cccc(N=C(C)O)c1 | 10.3 | 10.8 |
| COC(=O)CC(=O)c1cccc(NC(C)=O)c1 | C=C(O)Nc1cccc(C(=O)CC(=O)OC)c1 | 24.6 | 25.1 |